Isomers (calculated, gas phase, 298.15 K)

C2HN3O3 (±0.016 eV)

isomer	relative enthalpy (eV)
O=[N+]([O-])c1conn1	0.664
O=[N+]([O-])c1nnco1	0.000
O=[N+]([O-])c1ncno1	0.283

C14H16O3S (±0.012 eV)

isomer	relative enthalpy (eV)
C=C[C@@H](S/C=C\C(=O)OC)c1ccc(OC)cc1	0.007
C=C[C@@H](S/C=C/C(=O)OC)c1ccc(OC)cc1	0.000

C14H14O2 (±0.011 eV)

isomer	relative enthalpy (eV)
CC#C/C(O)=C\C(=O)CCc1ccccc1	0.410
CC#C/C(O)=C/C(=O)CCc1ccccc1	0.000

C10H15N3O2S2 (±0.03 eV)

isomer	relative enthalpy (eV)
O/N=C\Cc1nnc(SC[C@@H]2CCCSC2)o1	3.087
CS(=O)(=O)c1nsc(N)c1/N=C/C1CCCC1	1.773
NS(=O)(=O)[C@@H]1CCCC[C@@H]1/N=C/c1cnsc1	1.073
C[C@@]1(S(=O)(=O)Nc2cnccn2)CCCCS1	0.911
O=S(=O)(N[C@@H]1CCCSCC1)c1cccnn1	2.404
O=C(Nc1ncc(CCO)s1)N[C@@H]1CCSC1	0.000
C#CNS(=O)(=O)c1cn(C)c(C[C@@H](C)CS)n1	3.122

C15H19F3N2O2 (±0.04 eV)

isomer	relative enthalpy (eV)
Cn1cc(C(=O)[C@@]23CC[C@@H](C(F)(F)F)[C@@H]2C[C@@H]3CCO)cn1	2.762
FC(F)(F)O[C@@]12CCCN[C@@H]1O[C@H](NCc1ccccc1)C2	1.895
CC(=O)N[C@@H](C)C(C)(C)c1cc(C(N)=O)cc(C(F)(F)F)c1	0.000
C[C@@H]([C@@H]1CCN[C@@H]2C[C@H]12)[C@H]1OC[C@@H](C(F)(F)F)c2ncoc21	3.355
CN(C)[C@@H]1CCO[C@H](/N=C/c2cccc(OC(F)(F)F)c2)C1	2.807

C8H10F2 (±0.009 eV)

isomer	relative enthalpy (eV)
FC(F)/C=C/C=C/C1CC1	0.000
FC(F)/C=C\C=C/C1CC1	0.085
FC(F)/C=C\C=C\C1CC1	0.086
FC(F)/C=C/C=C\C1CC1	0.079